## Bond dissociation enthalpy by substituent (computed, gas phase, 298.15 K, machine-learned potential, ±2 kJ/mol)

{"substituent": "H", "molecule": "N=CCc1ccc(C(F)(F)F)cc1", "product": "[N]=CCc1ccc(C(F)(F)F)cc1 + [H]", "bond_dissociation_enthalpy_kj_per_mol": 377.9}
{"substituent": "vinyl", "molecule": "C=CC(=N)Cc1ccc(C(F)(F)F)cc1", "product": "C=CC(=[N])Cc1ccc(C(F)(F)F)cc1 + [H]", "bond_dissociation_enthalpy_kj_per_mol": 384.3}
{"substituent": "ethynyl", "molecule": "C#CC(=N)Cc1ccc(C(F)(F)F)cc1", "product": "C#CC(=[N])Cc1ccc(C(F)(F)F)cc1 + [H]", "bond_dissociation_enthalpy_kj_per_mol": 391.5}
{"substituent": "2-furyl", "molecule": "N=C(Cc1ccc(C(F)(F)F)cc1)c1ccco1", "product": "[N]=C(Cc1ccc(C(F)(F)F)cc1)c1ccco1 + [H]", "bond_dissociation_enthalpy_kj_per_mol": 392.3}
{"substituent": "amino", "molecule": "N=C(N)Cc1ccc(C(F)(F)F)cc1", "product": "[N]=C(N)Cc1ccc(C(F)(F)F)cc1 + [H]", "bond_dissociation_enthalpy_kj_per_mol": 401.0}
{"substituent": "methoxy", "molecule": "COC(=N)Cc1ccc(C(F)(F)F)cc1", "product": "COC(=[N])Cc1ccc(C(F)(F)F)cc1 + [H]", "bond_dissociation_enthalpy_kj_per_mol": 415.0}

{"substituent": "phenyl", "molecule": "NC(O)C(=O)OCc1ccccc1", "product": "NC(O)C(=O)O[CH]c1ccccc1 + [H]", "bond_dissociation_enthalpy_kj_per_mol": 363.7}
{"substituent": "formyl", "molecule": "NC(O)C(=O)OCC=O", "product": "NC(O)C(=O)O[CH]C=O + [H]", "bond_dissociation_enthalpy_kj_per_mol": 372.8}
{"substituent": "cyano", "molecule": "N#CCOC(=O)C(N)O", "product": "N#C[CH]OC(=O)C(N)O + [H]", "bond_dissociation_enthalpy_kj_per_mol": 381.5}
{"substituent": "carboxy", "molecule": "NC(O)C(=O)OCC(=O)O", "product": "NC(O)C(=O)O[CH]C(=O)O + [H]", "bond_dissociation_enthalpy_kj_per_mol": 394.4}
{"substituent": "methoxycarbonyl", "molecule": "COC(=O)COC(=O)C(N)O", "product": "COC(=O)[CH]OC(=O)C(N)O + [H]", "bond_dissociation_enthalpy_kj_per_mol": 396.1}
{"substituent": "carbamoyl", "molecule": "NC(=O)COC(=O)C(N)O", "product": "NC(=O)[CH]OC(=O)C(N)O + [H]", "bond_dissociation_enthalpy_kj_per_mol": 399.8}
{"substituent": "cyclopropyl", "molecule": "NC(O)C(=O)OCC1CC1", "product": "NC(O)C(=O)O[CH]C1CC1 + [H]", "bond_dissociation_enthalpy_kj_per_mol": 404.4}
{"substituent": "amino", "molecule": "NCOC(=O)C(N)O", "product": "N[CH]OC(=O)C(N)O + [H]", "bond_dissociation_enthalpy_kj_per_mol": 406.9}
{"substituent": "acetamido", "molecule": "CC(=O)NCOC(=O)C(N)O", "product": "CC(=O)N[CH]OC(=O)C(N)O + [H]", "bond_dissociation_enthalpy_kj_per_mol": 411.3}
{"substituent": "methyl", "molecule": "CCOC(=O)C(N)O", "product": "C[CH]OC(=O)C(N)O + [H]", "bond_dissociation_enthalpy_kj_per_mol": 411.3}
{"substituent": "aminomethyl", "molecule": "NCCOC(=O)C(N)O", "product": "NC[CH]OC(=O)C(N)O + [H]", "bond_dissociation_enthalpy_kj_per_mol": 414.6}
{"substituent": "isopropyl", "molecule": "CC(C)COC(=O)C(N)O", "product": "CC(C)[CH]OC(=O)C(N)O + [H]", "bond_dissociation_enthalpy_kj_per_mol": 414.6}
{"substituent": "tert-butyl", "molecule": "CC(C)(C)COC(=O)C(N)O", "product": "CC(C)(C)[CH]OC(=O)C(N)O + [H]", "bond_dissociation_enthalpy_kj_per_mol": 415.7}
{"substituent": "hydroxymethyl", "molecule": "NC(O)C(=O)OCCO", "product": "NC(O)C(=O)O[CH]CO + [H]", "bond_dissociation_enthalpy_kj_per_mol": 416.9}
{"substituent": "bromo", "molecule": "NC(O)C(=O)OCBr", "product": "NC(O)C(=O)O[CH]Br + [H]", "bond_dissociation_enthalpy_kj_per_mol": 417.8}
{"substituent": "H", "molecule": "COC(=O)C(N)O", "product": "[CH2]OC(=O)C(N)O + [H]", "bond_dissociation_enthalpy_kj_per_mol": 418.5}
{"substituent": "trifluoromethyl", "molecule": "NC(O)C(=O)OCC(F)(F)F", "product": "NC(O)C(=O)O[CH]C(F)(F)F + [H]", "bond_dissociation_enthalpy_kj_per_mol": 420.9}
{"substituent": "nitro", "molecule": "NC(O)C(=O)OC[N+](=O)[O-]", "product": "NC(O)C(=O)O[CH][N+](=O)[O-] + [H]", "bond_dissociation_enthalpy_kj_per_mol": 421.5}
{"substituent": "acetoxy", "molecule": "CC(=O)OCOC(=O)C(N)O", "product": "CC(=O)O[CH]OC(=O)C(N)O + [H]", "bond_dissociation_enthalpy_kj_per_mol": 423.2}
{"substituent": "fluoro", "molecule": "NC(O)C(=O)OCF", "product": "NC(O)C(=O)O[CH]F + [H]", "bond_dissociation_enthalpy_kj_per_mol": 426.4}